## Imine formation with methylamine with CN by substituent, computed (isolated molecules, 298.15 K, from a machine-learned potential, ±3 kJ/mol)

substituent,molecule,product,reaction enthalpy (kJ/mol)
4-nitrophenyl,O=C(Cc1ccc([N+](=O)[O-])cc1)CC(O)Cl,CN=C(Cc1ccc([N+](=O)[O-])cc1)CC(O)Cl + O,-10.8
methoxymethyl,COCCC(=O)CC(O)Cl,CN=C(CCOC)CC(O)Cl + O,-9.6
4-methoxyphenyl,COc1ccc(CC(=O)CC(O)Cl)cc1,CN=C(Cc1ccc(OC)cc1)CC(O)Cl + O,-9.5
H,CC(=O)CC(O)Cl,CN=C(C)CC(O)Cl + O,-9.5
cyano,N#CCC(=O)CC(O)Cl,CN=C(CC#N)CC(O)Cl + O,-6.1
2-hydroxyethyl,O=C(CCCO)CC(O)Cl,CN=C(CCCO)CC(O)Cl + O,-0.8